Reaction enthalpies from bond strengths, computed (gas phase, 298.15 K, bond dissociation enthalpies in kJ/mol, machine-learned potential, ±2 kJ/mol):

CNc1csc(F)n1 + Cl → Fc1nc(NCCl)cs1 + [H][H]: ΔH 52.9 kJ/mol
  broken: C-H in CNc1csc(F)n1 385.2, Cl-H in Cl 431.1
  formed: C-Cl in Fc1nc(NCCl)cs1 328.0, H-H in [H][H] 435.4